A distorted molecule: calculated positions (Å) and forces (eV/Å, ±0.009); atoms in the order of the SMILES, hydrogens last

C=CC(=C)/C=C/SC:

Energy above the relaxed shape: 0.317 eV

atom x y z Fx Fy Fz
C1 2.034 1.205 -1.862 0.231 0.334 -1.044
C2 1.098 0.339 -2.300 1.281 0.420 0.236
C3 -0.023 -0.084 -1.500 -1.826 -2.585 -0.721
C4 -0.774 -1.171 -1.941 1.551 2.000 0.249
C5 -0.356 0.565 -0.236 0.730 1.301 -1.517
C6 -0.751 -0.064 0.842 -0.610 -1.581 1.671
S7 -1.285 0.771 2.288 -0.226 0.595 -0.269
C8 -0.730 -0.337 3.571 -2.711 -1.095 1.022
H9 1.943 1.703 -0.908 0.085 -0.018 0.057
H10 2.863 1.512 -2.533 -0.621 -0.336 0.706
H11 1.273 -0.150 -3.256 -0.324 0.086 0.113
H12 -1.663 -1.459 -1.438 -0.516 -0.298 0.359
H13 -0.491 -1.673 -2.852 -0.050 -0.095 -0.056
H14 -0.245 1.644 -0.230 -0.008 0.042 0.199
H15 -0.833 -1.168 0.859 0.119 0.672 0.008
H16 0.315 -0.422 3.565 1.350 -0.187 0.179
H17 -1.123 0.037 4.580 0.675 -0.362 -1.540
H18 -1.237 -1.341 3.390 0.868 1.108 0.348

Bond to hydrogen, length, relaxed length, force on H away from its neighbour:
C1–H9 1.080 1.080 0.035
C1–H10 1.110 1.081 -0.984
C2–H11 1.088 1.084 -0.190
C4–H12 1.061 1.080 0.683
C4–H13 1.078 1.082 0.078
C5–H14 1.085 1.084 0.042
C6–H15 1.107 1.085 -0.679
C8–H16 1.048 1.087 1.360
C8–H17 1.146 1.086 -1.706
C8–H18 1.139 1.088 -1.418